# Electron affinities of radicals (computed, gas phase, 298.15 K, machine-learned potential, ±0.5 kcal/mol)

radical: anion; electron affinity (kcal/mol)
COCCC(C[NH])CO: COCCC(C[NH-])CO; 27.9
COCC(C)C[O]: COCC(C)C[O-]; 44.6
COCC(C[O])C1CC1: COCC(C[O-])C1CC1; 44.9
COCCC(CN)C[O]: COCCC(CN)C[O-]; 46.1
COCC([SiH3])C[O]: COCC([SiH3])C[O-]; 49.3
CP(C)CC(CN)C[O]: CP(C)CC(CN)C[O-]; 52.1
COCC(F)C[O]: COCC(F)C[O-]; 52.1
CS(=O)(=O)[C](CO)CO: CS(=O)(=O)[C-](CO)CO; 56.3
COCC(C[O])CO: COCC(C[O-])CO; 60.2
[CH2]S(=O)(=O)C(CO)CO: [CH2-]S(=O)(=O)C(CO)CO; 60.7
CS(=O)(=O)C(C[O])CO: CS(=O)(=O)C(C[O-])CO; 74.1